A distorted molecule, calculated positions (Å) and forces (eV/Å, ±0.009). Atoms in the order of the SMILES, hydrogens last

C=CCCC(=O)O/N=C/C(C)(C)C:

Energy above the relaxed shape: 11.30 eV

30
positions, forces
C -2.99 -1.81 -4.41 7.59 4.13 0.72
C -1.81 -1.78 -3.64 -5.56 -1.19 -2.91
C -1.69 -2.82 -2.70 6.20 -1.24 2.49
C -1.55 -2.31 -1.28 2.80 -0.60 3.17
C -0.13 -1.59 -0.88 -14.50 1.78 5.55
O 0.71 -1.39 -1.52 11.27 0.92 -7.24
O -0.48 -0.43 0.25 -0.78 -4.87 -4.62
N 0.72 0.23 0.30 -1.75 1.90 7.00
C 0.46 0.67 1.58 -0.63 1.79 -0.01
C 1.42 1.69 2.40 -6.45 2.24 -15.73
C 2.44 1.70 1.34 1.28 10.03 -3.19
C 1.88 1.22 3.49 1.53 -7.86 8.65
C 0.66 3.00 2.34 5.80 4.51 -3.18
H -3.81 -2.28 -4.42 -5.20 -5.04 1.69
H -3.21 -1.20 -5.23 0.96 2.17 -1.27
H -1.04 -1.12 -3.71 1.67 1.93 -0.78
H -0.58 -3.43 -2.87 -3.13 1.20 0.11
H -2.49 -3.44 -2.72 -2.01 -2.22 -0.20
H -2.43 -1.78 -0.95 0.03 0.98 0.18
H -1.34 -3.01 -0.43 -1.22 -1.00 -1.03
H -0.74 0.61 2.03 3.54 -0.28 -1.11
H 3.29 2.47 1.55 -1.09 0.13 1.14
H 2.30 2.37 0.29 -0.79 -2.48 2.48
H 3.18 1.11 1.17 3.23 -5.83 -1.03
H 0.97 0.97 4.06 0.88 0.38 1.23
H 2.56 1.92 3.84 1.50 0.67 1.86
H 2.27 0.16 3.19 0.15 1.93 1.29
H -0.19 3.05 2.83 -4.02 0.01 2.43
H 0.52 3.67 1.25 0.31 -2.86 2.67
H 1.43 3.77 2.82 -1.62 -1.22 -0.35